Calculated positions (Å), relaxed molecules. Atoms in the order of the SMILES, hydrogens last

C1: at (0.151, 0.402, 1.581)
C2: at (-0.399, -0.812, 1.471)
C3: at (-0.833, -1.413, 0.160)
O4: at (-0.535, -0.584, -0.953)
C5: at (0.772, -0.622, -1.354)
C6: at (1.208, 0.127, -2.366)
C7: at (0.332, 1.068, -3.137)
C8: at (0.189, 2.435, -2.482)
O9: at (-0.371, 2.356, -1.180)
C10: at (-0.653, -1.683, 2.650)
C11: at (-0.252, -1.215, 4.025)
O12: at (-1.185, -2.766, 2.483)
H13: at (0.439, 0.791, 2.546)
H14: at (0.317, 1.035, 0.720)
H15: at (-0.376, -2.396, 0.032)
H16: at (-1.910, -1.560, 0.157)
H17: at (1.412, -1.296, -0.799)
H18: at (2.256, 0.047, -2.618)
H19: at (-0.664, 0.633, -3.247)
H20: at (0.730, 1.208, -4.143)
H21: at (-0.429, 3.075, -3.117)
H22: at (1.166, 2.910, -2.374)
H23: at (-0.907, 1.559, -1.140)
H24: at (-0.513, -1.987, 4.741)
H25: at (0.820, -1.023, 4.067)
H26: at (-0.765, -0.290, 4.280)

SMILES: C=C(CO/C=C\CCO)C(C)=O


C1: at (-1.389, -1.768, -0.397)
S2: at (-0.478, -0.556, -1.361)
O3: at (-1.356, 0.626, -1.515)
C4: at (0.707, -0.164, -0.030)
C5: at (0.142, 0.786, 1.051)
C6: at (1.158, 1.805, 0.508)
O7: at (1.466, 2.933, 0.754)
N8: at (1.632, 0.885, -0.405)
H9: at (-2.223, -2.092, -1.012)
H10: at (-0.744, -2.616, -0.169)
H11: at (-1.756, -1.294, 0.511)
H12: at (1.167, -1.095, 0.303)
H13: at (0.305, 0.480, 2.079)
H14: at (-0.887, 1.090, 0.873)
H15: at (2.256, 0.983, -1.190)

SMILES: C[S@@](=O)[C@@H]1CC(=O)N1


C1: at (2.797, -1.180, 0.929)
S2: at (1.099, -1.526, 0.467)
O3: at (0.617, -2.620, 1.347)
C4: at (0.414, 0.001, 1.155)
C5: at (-1.106, -0.005, 1.043)
C6: at (-1.597, 0.054, -0.395)
Cl7: at (-3.389, 0.005, -0.404)
C8: at (-1.180, 1.302, -1.117)
C9: at (-0.926, 1.285, -2.551)
O10: at (0.161, 1.292, -1.615)
H11: at (3.139, -0.292, 0.398)
H12: at (2.846, -1.041, 2.008)
H13: at (3.389, -2.042, 0.634)
H14: at (0.712, 0.016, 2.205)
H15: at (0.869, 0.836, 0.625)
H16: at (-1.496, -0.906, 1.518)
H17: at (-1.509, 0.852, 1.585)
H18: at (-1.264, -0.816, -0.960)
H19: at (-1.482, 2.233, -0.649)
H20: at (-1.052, 0.357, -3.093)
H21: at (-1.037, 2.196, -3.122)

SMILES: C[S@@](=O)CC[C@@H](Cl)[C@@H]1CO1